Computed positions (Å) and forces (eV/Å, ±0.009), a distorted molecule. Atoms in the order of the SMILES, hydrogens last

**CN(C)COC(=O)OC[SiH3]**

Energy above the relaxed shape: 0.532 eV

atom,x (Å),y (Å),z (Å),Fx (eV/Å),Fy (eV/Å),Fz (eV/Å)
C1,0.215,-1.214,-2.311,0.017,-0.018,-0.006
N2,0.616,0.162,-2.548,0.010,0.003,0.010
C3,2.055,0.336,-2.438,-0.007,-0.014,-0.021
C4,-0.125,1.112,-1.817,-0.012,0.026,-0.029
O5,0.120,1.059,-0.368,0.004,0.003,0.031
C6,-0.795,0.424,0.355,-0.029,-0.012,-0.040
O7,-1.820,-0.069,-0.041,0.016,0.005,0.023
O8,-0.385,0.423,1.629,-0.018,0.003,0.031
C9,-1.290,-0.228,2.542,0.145,-0.053,-0.045
Si10,-0.517,-0.140,4.255,2.334,-1.253,-0.022
H11,-0.865,-1.301,-2.398,-0.015,0.000,-0.003
H12,0.685,-1.854,-3.055,-0.005,0.007,0.010
H13,0.510,-1.572,-1.316,0.000,0.000,-0.002
H14,2.434,0.088,-1.441,0.002,-0.004,0.011
H15,2.546,-0.309,-3.165,-0.002,0.006,0.008
H16,2.315,1.368,-2.662,0.003,0.010,0.000
H17,-1.190,0.970,-1.972,0.008,-0.003,-0.001
H18,0.189,2.116,-2.087,-0.002,-0.014,0.007
H19,-2.261,0.268,2.510,-0.014,0.021,0.037
H20,-1.449,-1.259,2.225,-0.001,0.002,0.008
H21,-1.433,-0.822,5.190,0.080,-0.021,-0.009
H22,-0.344,1.265,4.662,0.073,-0.048,-0.006
H23,1.049,-0.960,4.250,-2.585,1.353,0.014